## Calculated vibrations (isolated molecules, harmonic)

### CS(=O)(=O)/C=C\[C@@H]1C[C@H]1C=O, C7H10O3S

Vibrational wavenumbers, cm⁻¹: 24, 36, 74, 118, 158, 205, 222, 240, 273, 299, 343, 352, 440, 485, 546, 617, 690, 717, 726, 808, 818, 857, 907, 938, 975, 978, 996, 1019, 1041, 1087, 1109, 1116, 1152, 1177, 1222, 1266, 1316, 1352, 1375, 1389, 1419, 1438, 1459, 1463, 1483, 1673, 1764, 2964, 3058, 3133, 3148, 3163, 3174, 3190, 3205, 3219, 3249
Zero-point energy: 429 kJ/mol
Entropy at 298.15 K (vibrations below 60 cm^-1 counted as 60): 448.9 J/(mol K)
Rotational constants (GHz): 1.999, 0.511, 0.473

### CS(=O)(=O)/C=C/[C@@H]1C[C@@H]1CC(=O)O, C8H12O4S

Vibrational wavenumbers, cm⁻¹: 27, 44, 58, 81, 89, 122, 156, 224, 248, 270, 298, 326, 330, 376, 433, 444, 511, 533, 540, 577, 625, 718, 753, 791, 810, 839, 852, 886, 899, 963, 983, 985, 1000, 1011, 1020, 1073, 1109, 1138, 1161, 1179, 1210, 1231, 1252, 1258, 1307, 1325, 1356, 1374, 1388, 1394, 1431, 1461, 1468, 1487, 1501, 1688, 1814, 3056, 3074, 3142, 3145, 3163, 3168, 3173, 3176, 3184, 3196, 3241, 3771
Zero-point energy: 520 kJ/mol
Entropy at 298.15 K (vibrations below 60 cm^-1 counted as 60): 492.9 J/(mol K)
Rotational constants (GHz): 1.141, 0.419, 0.344

### CS(=O)(=O)/C=C/[C@@H]1C[C@H]1CC(=O)O, C8H12O4S

Vibrational wavenumbers, cm⁻¹: 23, 30, 40, 69, 94, 127, 157, 212, 238, 251, 288, 332, 354, 357, 397, 484, 488, 517, 524, 546, 640, 658, 760, 783, 812, 834, 862, 894, 916, 956, 974, 977, 996, 1002, 1066, 1083, 1114, 1142, 1167, 1176, 1189, 1226, 1238, 1270, 1304, 1314, 1351, 1358, 1376, 1406, 1459, 1462, 1463, 1465, 1509, 1687, 1825, 3049, 3060, 3090, 3145, 3153, 3165, 3166, 3177, 3181, 3192, 3238, 3772
Zero-point energy: 518 kJ/mol
Entropy at 298.15 K (vibrations below 60 cm^-1 counted as 60): 497.7 J/(mol K)
Rotational constants (GHz): 1.432, 0.279, 0.251